Computed enthalpies of isomers (gas phase, 298.15 K, ±0.009 eV):

C10H19NO3

| isomer | ΔH relative to the lowest isomer listed (eV) |
| --- | --- |
| COC(=O)C/C(=N\CC(C)(C)C)OC | 0.000 |
| COC(=O)C/C(=N/CC(C)(C)C)OC | 0.194 |

C7H18O3Si

| isomer | ΔH relative to the lowest isomer listed (eV) |
| --- | --- |
| C[Si](C)(C)[C@@H](O)[C@H](O)CCO | 0.000 |
| C[Si](C)(C)[C@@H](O)[C@@H](O)CCO | 0.021 |

C5H9ClO3S

| isomer | ΔH relative to the lowest isomer listed (eV) |
| --- | --- |
| CS(=O)(=O)[C@@H]1CO[C@@H](Cl)C1 | 0.000 |
| CS(=O)(=O)[C@@H]1CO[C@H](Cl)C1 | 0.044 |